Isomers, computed (isolated molecules, 298.15 K)

**C16H28OS (±1.2 kJ/mol)**

isomer: relative enthalpy (kJ/mol)
CO[C@]12CCC[C@H]1CCS[C@H]1[C@@H]2C[C@H]1C(C)(C)C: 33.3
CO[C@]12CCC[C@@H]1CCS[C@H]1[C@@H]2C[C@H]1C(C)(C)C: 19.9
CO[C@]12CCC[C@H]1CCS[C@@H]1[C@@H](C(C)(C)C)C[C@H]12: 0.0
CO[C@]12CCC[C@@H]1CCS[C@H]1[C@@H](C(C)(C)C)C[C@H]12: 13.4

**C10H13NS (±0.9 kJ/mol)**

NCc1cccc(/C=C/CS)c1: 0.0
NCc1cccc(/C=C\CS)c1: 8.6

**C12H15NSi (±3 kJ/mol)**

Nc1ccc([C@@H]2C=C[C@H]([SiH3])C=C2)cc1: 135.0
N#Cc1ccc([C@H]2CC[C@@H]([SiH3])C2)cc1: 82.1
C[Si](C)(C)c1cccc(/C=C/C#N)c1: 0.0

**C11H10O2 (±2 kJ/mol)**

O=C(O)C#CCCc1ccccc1: 131.6
C#Cc1cccc(CCC(=O)O)c1: 105.5
OCc1ccc2cccc(O)c2c1: 0.0

**C11H15ClF5NO3S (±1.3 kJ/mol)**

CS(=O)(=O)[C@]12[C@H](C[C@H](F)C[C@@]1(Cl)C(F)F)[C@@H](NO)[C@H]2C(F)F: 9.1
CS(=O)(=O)[C@]12[C@@H](C(F)F)[C@H](NO)[C@H]1C[C@@H](F)C[C@@]2(Cl)C(F)F: 0.0
CS(=O)(=O)[C@]12[C@@H](C(F)F)[C@@H](NO)[C@H]1C[C@@H](F)C[C@@]2(Cl)C(F)F: 22.7
CS(=O)(=O)[C@]12[C@@H](C(F)F)[C@H](NO)[C@H]1C[C@H](F)C[C@@]2(Cl)C(F)F: 1.8

**C10H17ClO2 (±1 kJ/mol)**

CCO/C=C\[C@H]1CCC[C@](O)(Cl)C1: 5.5
CCO/C=C\[C@H]1CCC[C@@](O)(Cl)C1: 6.3
CCO/C=C/[C@H]1CCC[C@@](O)(Cl)C1: 5.6
CCO/C=C/[C@H]1CCC[C@](O)(Cl)C1: 0.0

**C19H27N3S (±1.4 kJ/mol)**

C[C@H](c1ccccc1)c1cnc(N[C@H]2CCC[C@H](N(C)C)C2)s1: 4.0
C[C@H](c1ccccc1)c1cnc(N[C@H]2CCC[C@@H](N(C)C)C2)s1: 1.0
C[C@H](c1ccccc1)c1cnc(N[C@@H]2CCC[C@@H](N(C)C)C2)s1: 3.2
C[C@H](c1ccccc1)c1cnc(N[C@@H]2CCC[C@H](N(C)C)C2)s1: 0.0

**C9H15N2O3P (±3 kJ/mol)**

COP(=O)(OC)c1ncccc1N(C)C: 0.0
CP(C)[C@H]1CCO[C@@H](Oc2cnon2)C1: 411.0
CCOc1cc(C(=O)OCP(C)C)n[nH]1: 212.9